# Reaction enthalpies from bond strengths, computed (isolated molecules, 298.15 K, bond dissociation enthalpies in kJ/mol, machine-learned potential, ±2 kJ/mol)

CN(C)CNC(=O)C(N)Br + ClCl -> NCl + CN(C)CNC(=O)C(Cl)Br
Broken: N-C in CN(C)CNC(=O)C(N)Br 357, Cl-Cl in ClCl 242
Formed: N-Cl in NCl 256, C-Cl in CN(C)CNC(=O)C(Cl)Br 301
ΔH = 599 - 557 = 42 kJ/mol